**Deprotonation enthalpies, calculated (gas phase, 298.15 K, ±0.019 eV)**

CC(C)C=NCN

| ion formed | atom | deprotonation enthalpy (eV) |
| --- | --- | --- |
| CC(C)C=NC[NH-] | N | 17.013 |

CC(C)CN=CCN

| ion formed | atom | deprotonation enthalpy (eV) |
| --- | --- | --- |
| CC(C)CN=CC[NH-] | N | 16.848 |

CC=NCC#N

| ion formed | atom | deprotonation enthalpy (eV) |
| --- | --- | --- |
| CC=N[CH-]C#N | C | 15.503 |